## Computed interaction energies of NS(=O)(=O)CBr and Nc1ccccc1, Br···C (isolated molecules, molecules kept rigid in the shapes that they have in contact, zero with the same shapes far apart, ±0.4 kJ/mol)

| distance (Å) | energy (kJ/mol) |
| --- | --- |
| 3.52 | -25 |
| 3.72 | -46 |
| 3.92 | -51 |
| 4.12 | -48 |
| 4.32 | -42 |
| 4.62 | -33 |
| 4.92 | -25 |
| 5.42 | -16 |
| 5.92 | -10 |
| 6.92 | -5 |
| 7.92 | -3 |
| 9.92 | -1 |